## Computed conformers of C[Si](C)(C)[C@@]1(/C=N/[C@@H]2CCCCS2)CC[C@@H](C(=O)O)O1 (isolated molecules, atoms numbered as in the SMILES, hydrogens last, ±0.004 eV)

conformer  shape                                                                                                                                                   ΔE (eV)
1          C1-Si2-C5-C6 163°; Si2-C5-C6-N7 85°; C6-N7-C8-C9 119°; C15-C16-C17-O18 -62°; C16-C17-O19-H45 0°; N7 on C8 equatorial; hydrogen bond O19-H···O20 1.89 Å  0.000
2          C1-Si2-C5-C6 171°; Si2-C5-C6-N7 88°; C6-N7-C8-C9 -140°; C15-C16-C17-O18 90°; C16-C17-O19-H45 176°; N7 on C8 equatorial                                  0.040
3          C1-Si2-C5-C6 -68°; Si2-C5-C6-N7 90°; C6-N7-C8-C9 118°; C15-C16-C17-O18 92°; C16-C17-O19-H45 177°; N7 on C8 equatorial                                   0.056
4          C1-Si2-C5-C6 -71°; Si2-C5-C6-N7 87°; C6-N7-C8-C9 120°; C15-C16-C17-O18 -36°; C16-C17-O19-H45 177°; N7 on C8 equatorial                                  0.097
5          C1-Si2-C5-C6 -72°; Si2-C5-C6-N7 86°; C6-N7-C8-C9 -125°; C15-C16-C17-O18 5°; C16-C17-O19-H45 -177°                                                       0.220